Conformers of CO[C@@H]1OC[C@@H](C(C)(C)C)[C@@H]1NC(C)=O (computed, isolated molecules, atoms numbered as in the SMILES, hydrogens last, ±0.4 kJ/mol):

conformer: shape, energy above the lowest (kJ/mol)
- 1: C1-O2-C3-O4 -66°; C5-C6-C7-C8 -174°; C6-C11-N12-C13 115°; C11-N12-C13-C14 175°, 0.00
- 2: C1-O2-C3-O4 -65°; C5-C6-C7-C8 67°; C6-C11-N12-C13 113°; C11-N12-C13-C14 176°, 1.17
- 3: C1-O2-C3-O4 -65°; C5-C6-C7-C8 -64°; C6-C11-N12-C13 81°; C11-N12-C13-C14 174°, 11.13
- 4: C1-O2-C3-O4 -67°; C5-C6-C7-C8 -57°; C6-C11-N12-C13 132°; C11-N12-C13-C14 -9°, 18.34